Calculated positions (Å) and forces (eV/Å, ±0.009), distorted molecules. Atoms in the order of the SMILES, hydrogens last

# CC(C)CC(=O)/N=C/Cc1ccccc1

Energy above the relaxed shape: 0.49 eV

Positions:
C1 -2.95 -1.68 0.85
C2 -2.54 -1.20 2.24
C3 -3.63 -0.40 2.93
C4 -1.23 -0.41 2.15
C5 -0.01 -1.18 1.78
O6 0.07 -2.42 1.81
N7 1.10 -0.35 1.42
C8 1.65 -0.67 0.27
C9 2.86 0.13 -0.18
C10 2.45 0.85 -1.46
C11 2.90 0.35 -2.72
C12 2.53 0.99 -3.90
C13 1.70 2.15 -3.84
C14 1.24 2.56 -2.59
C15 1.62 1.92 -1.42
H16 -3.11 -0.75 0.21
H17 -3.85 -2.29 0.88
H18 -2.16 -2.30 0.36
H19 -2.35 -2.13 2.85
H20 -4.57 -0.96 2.94
H21 -3.35 -0.09 3.90
H22 -3.82 0.53 2.33
H23 -1.01 0.04 3.14
H24 -1.36 0.41 1.49
H25 1.33 -1.49 -0.28
H26 3.18 0.80 0.61
H27 3.68 -0.60 -0.36
H28 3.56 -0.51 -2.74
H29 2.90 0.58 -4.82
H30 1.39 2.64 -4.72
H31 0.63 3.44 -2.55
H32 1.27 2.30 -0.49

Forces:
C1 0.10 0.55 -0.82
C2 0.51 -1.34 0.34
C3 -0.22 0.60 -1.89
C4 -0.71 -0.23 1.67
C5 0.85 -1.80 -0.47
O6 -0.10 2.01 0.01
N7 -0.05 -1.15 -1.86
C8 0.88 2.80 3.96
C9 -0.26 -0.81 -0.62
C10 1.50 -1.72 -0.36
C11 -0.46 0.76 0.47
C12 -0.49 0.69 0.53
C13 0.77 -1.83 1.41
C14 0.31 0.26 -0.67
C15 -0.36 0.65 -0.84
H16 -0.03 -1.14 0.50
H17 0.15 0.39 -0.04
H18 -0.45 0.55 0.46
H19 0.01 0.72 -0.36
H20 0.08 -0.01 0.17
H21 0.20 0.12 0.99
H22 0.05 -0.56 0.40
H23 0.01 -0.17 -0.50
H24 0.06 0.75 -0.66
H25 -0.81 -1.63 -1.34
H26 -0.28 -0.02 -0.03
H27 -0.44 0.50 -0.12
H28 -0.05 0.04 -0.02
H29 -0.03 0.12 -0.28
H30 -0.20 0.48 -0.86
H31 -0.30 0.19 0.10
H32 -0.25 0.21 0.76

# CC#CCC[C@@H](Cl)[Si](C)(C)C

Energy above the relaxed shape: 3.73 eV

Positions:
C1 2.98 -2.24 2.89
C2 1.68 -2.38 2.15
C3 0.62 -2.36 1.57
C4 -0.63 -2.52 0.76
C5 -1.11 -0.94 0.34
C6 -0.15 -0.44 -0.77
Cl7 -0.10 -1.49 -2.26
Si8 -0.47 1.33 -1.14
C9 -2.33 1.57 -1.73
C10 0.76 2.04 -2.28
C11 -0.49 2.43 0.51
H12 3.63 -1.44 2.41
H13 2.68 -1.84 3.88
H14 3.49 -3.04 2.82
H15 -0.53 -3.20 0.10
H16 -1.39 -2.80 1.45
H17 -2.03 -1.03 -0.08
H18 -1.08 -0.26 1.28
H19 0.91 -0.53 -0.14
H20 -2.45 0.83 -2.66
H21 -3.08 1.22 -1.01
H22 -2.54 2.48 -2.06
H23 0.61 1.50 -3.37
H24 0.56 3.01 -2.54
H25 1.77 1.89 -2.01
H26 -0.69 3.51 0.16
H27 -1.16 2.05 1.09
H28 0.58 2.34 0.81

Forces:
C1 -4.35 7.31 -0.88
C2 1.49 0.46 0.47
C3 -1.07 -0.76 -1.14
C4 -0.04 7.86 6.14
C5 3.63 -2.14 1.03
C6 2.38 -0.58 2.90
Cl7 -0.09 0.48 0.91
Si8 -2.32 2.23 0.98
C9 1.89 -6.39 -0.72
C10 -1.05 -3.32 -3.25
C11 5.26 2.32 -6.19
H12 -1.01 -0.82 0.50
H13 0.77 -0.75 -0.15
H14 3.49 -5.90 0.32
H15 0.65 -4.17 -5.30
H16 -0.74 -0.48 0.56
H17 -3.13 -0.05 -0.84
H18 0.00 -1.38 -1.81
H19 -1.98 0.21 -2.15
H20 0.11 1.50 1.73
H21 0.33 0.18 0.08
H22 -0.86 4.16 -1.32
H23 0.52 0.89 2.51
H24 -0.30 2.62 -0.21
H25 1.08 -0.07 0.33
H26 0.19 -1.73 0.75
H27 -4.00 -1.98 4.13
H28 -0.85 0.31 0.62

# CS[C@@H]1CCC=C[C@H]1Br

Energy above the relaxed shape: 0.36 eV

Positions:
C1 0.10 -2.55 1.52
S2 0.77 -0.89 1.36
C3 0.35 -0.57 -0.38
C4 1.21 0.58 -0.90
C5 0.95 1.87 -0.14
C6 -0.49 2.03 -0.01
C7 -1.45 1.19 -0.16
C8 -1.13 -0.22 -0.50
Br9 -1.73 -0.58 -2.36
H10 0.36 -2.90 2.52
H11 -0.98 -2.56 1.43
H12 0.54 -3.22 0.78
H13 0.55 -1.48 -0.93
H14 2.26 0.30 -0.85
H15 0.96 0.72 -1.96
H16 1.41 1.82 0.86
H17 1.42 2.70 -0.65
H18 -0.82 3.13 0.30
H19 -2.50 1.44 -0.05
H20 -1.75 -0.91 0.08

Forces:
C1 -0.01 0.01 0.00
S2 0.01 -0.01 -0.01
C3 -0.02 0.03 0.03
C4 0.43 -0.17 -0.05
C5 1.04 -0.98 -0.32
C6 -0.46 6.18 1.65
C7 -1.37 -2.61 -0.59
C8 -0.28 -0.32 -0.05
Br9 0.00 -0.02 -0.01
H10 -0.01 0.00 0.01
H11 0.01 0.01 0.00
H12 0.01 0.00 -0.01
H13 0.01 0.01 0.00
H14 0.01 -0.06 -0.04
H15 0.00 0.02 0.00
H16 -0.04 0.01 0.00
H17 -0.18 0.04 0.01
H18 0.73 -2.26 -0.63
H19 0.12 0.16 0.03
H20 0.03 -0.04 -0.01

# C[Si](C)(C)CCN=[N+]=[N-]

Energy above the relaxed shape: 0.40 eV

Positions:
C1 0.38 -1.83 -1.72
Si2 0.13 -0.23 -0.72
C3 -1.61 0.35 -0.97
C4 1.36 1.05 -1.29
C5 0.46 -0.69 1.07
C6 0.62 0.57 2.00
N7 -0.52 1.44 2.02
N8 -1.60 0.95 2.26
N9 -2.64 0.57 2.58
H10 1.43 -2.20 -1.60
H11 0.22 -1.68 -2.73
H12 -0.28 -2.63 -1.35
H13 -2.35 -0.37 -0.54
H14 -1.83 0.40 -2.01
H15 -1.78 1.30 -0.54
H16 1.17 1.97 -0.76
H17 2.37 0.73 -1.10
H18 1.19 1.28 -2.34
H19 1.36 -1.23 1.12
H20 -0.34 -1.28 1.47
H21 1.43 1.16 1.71
H22 0.80 0.28 3.09

Forces:
C1 1.12 -0.58 2.75
Si2 0.20 -0.85 -0.36
C3 -0.59 -1.38 0.68
C4 -1.04 -0.06 0.09
C5 -0.44 2.07 0.48
C6 -0.27 -2.36 1.52
N7 -0.40 1.27 -0.78
N8 -2.25 -1.09 1.41
N9 1.65 0.65 -0.90
H10 -0.87 0.36 -0.09
H11 -0.45 0.27 -2.24
H12 0.17 0.34 -0.21
H13 0.69 0.58 -0.24
H14 -0.15 0.13 -0.93
H15 -0.20 0.89 0.40
H16 0.10 0.36 0.29
H17 0.64 -0.07 -0.11
H18 0.27 -0.12 -0.20
H19 0.92 -0.73 0.12
H20 -0.34 -0.50 0.10
H21 1.20 0.81 -0.52
H22 0.03 -0.01 -1.27